Electron affinities of radicals (computed, gas phase, 298.15 K, ±2 kJ/mol)

radical: anion | electron affinity (kJ/mol)
- CON1CCOC([O])C1: CON1CCOC([O-])C1 | 233